## Heats of reaction, calculated (gas phase, 298.15 K, from a machine-learned potential, ±3 kJ/mol)

| reaction | ΔH (kJ/mol) |
| --- | --- |
| C=CCC([SiH3])=NO + methane (C) -> propene (C=CC) + CC([SiH3])=NO | 8.7 |
| C=CCC([SiH3])=NO + hydrogen bromide (Br) -> CC(Br)CC([SiH3])=NO | -80.1 |
| C=CCC([SiH3])=NO + hydrogen ([H][H]) -> CCCC([SiH3])=NO | -127.4 |
| C=CCC([SiH3])=NO + water (O) -> CC(O)CC([SiH3])=NO | -55.8 |
| C=CC(O)CC(S)C=C + bromine (BrBr) -> C=CC(O)CC(S)C(Br)CBr | -122.2 |
| C=CC(O)CC(S)C=C -> C=CC=CC(S)C=C + water (O) | 29.5 |
| C=CC(O)CC(S)C=C + chlorine (ClCl) -> C=CC(S)CC(O)(Cl)C=C + hydrogen chloride (Cl) | -128.9 |
| C=CC(O)CC(S)C=C + water (O) -> C=CC(S)CC(O)C(C)O | -56.6 |
| C=CCCC(Br)C=C + 1,3-butadiene (C=CC=C) -> C=CC(Br)CCC1CC=CCC1 | -163.7 |
| C=CCCC(Br)C=C + hydrogen bromide (Br) -> C=CC(Br)CCCCBr | -68.0 |
| C=CCCC(Br)C=C -> C=CC=CCC=C + hydrogen bromide (Br) | 57.8 |
| C=CCCC(Br)C=C + hydrogen ([H][H]) -> C=CCCC(Br)CC | -129.7 |
| C=CCCC(C#N)C=C + 1,3-butadiene (C=CC=C) -> C=CCCC(C#N)C1CC=CCC1 | -171.9 |
| C=CCCC(C#N)C=C + methane (C) -> ethylene (C=C) + C=CCCC(C)C#N | 14.8 |
| C=CCCC(C#N)C=C + 1,3-butadiene (C=CC=C) -> C=CC(C#N)CCC1CC=CCC1 | -165.3 |
| C=CCCC(C#N)C=C + hydrogen bromide (Br) -> C=CC(C#N)CCC(C)Br | -85.3 |
| C=CCCC(C)C=C + chlorine (ClCl) -> C=CCCC(C)(Cl)C=C + hydrogen chloride (Cl) | -132.1 |
| C=CCCC(C)C=C + methane (C) -> 1-butene (C=CCC) + C=CCCC | 20.0 |
| C=CCCC(C)C=C + 1,3-butadiene (C=CC=C) -> C=CC(C)CCC1CC=CCC1 | -163.8 |
| C=CCCC(C)C=C + 1,3-butadiene (C=CC=C) -> C=CCCC(C)C1CC=CCC1 | -157.4 |
| C=CCCC(C=C)CF + chlorine (ClCl) -> C=CCCC(Cl)(C=C)CF + hydrogen chloride (Cl) | -125.2 |
| C=CCCC(C=C)CF + bromine (BrBr) -> C=CCCC(CF)C(Br)CBr | -110.7 |
| C=CCCC(C=C)CF + hydrogen ([H][H]) -> C=CCCC(CC)CF | -119.8 |
| C=CCCC(C=C)CF + bromine (BrBr) -> C=CC(CF)CCC(Br)CBr | -122.1 |
| C=CCCC(C=C)OC + 1,3-butadiene (C=CC=C) -> C=CC(CCC1CC=CCC1)OC | -162.7 |
| C=CCCC(C=C)OC + chlorine (ClCl) -> C=CCCC(Cl)(C=C)OC + hydrogen chloride (Cl) | -137.3 |
| C=CCCC(C=C)OC + bromine (BrBr) -> C=CC(CCC(Br)CBr)OC | -123.2 |
| C=CCCC(C=C)OC + hydrogen chloride (Cl) -> C=CCCC(CCCl)OC | -60.8 |
| C=CCCC(F)C=C + hydrogen ([H][H]) -> C=CCCC(F)CC | -133.9 |
| C=CCCC(F)C=C + methane (C) -> propene (C=CC) + C=CC(F)CC | 9.8 |
| C=CCCC(F)C=C + hydrogen bromide (Br) -> C=CC(F)CCC(C)Br | -84.3 |
| C=CCCC(F)C=C + methane (C) -> ethylene (C=C) + C=CCCC(C)F | 12.9 |